**Reaction energies (calculated, isolated molecules, 298.15 K, ±2 kJ/mol)**

| reaction | heat of reaction (kJ/mol) | ΔG (kJ/mol) |
| --- | --- | --- |
| CC(C)COCN + ClCl = CC(C)C(Cl)OCN + Cl | -145 | -140 |
| CC(C)COCN + C = CC(C)C + COCN | 23 | 19 |